Bond lengths and angles (calculated, gas phase, atoms numbered as in the SMILES, hydrogens last):

**O=[N+]([O-])[C@@H]1C[C@@H]1S**

bond   length (Å)
O1=N2  1.225
N2-O3  1.220
N2-C4  1.461
C4-C5  1.501
C5-C6  1.491
C6-S7  1.779
C6-C4  1.515

angle     value (degrees)
O1-N2-O3  125.1
O1-N2-C4  118.6
O3-N2-C4  116.4
N2-C4-C5  118.5
N2-C4-C6  118.4
C5-C4-C6  59.3
C4-C5-C6  60.8
C5-C6-S7  125.1
C5-C6-C4  59.9
S7-C6-C4  125.4

**O=[N+]([O-])[C@@H]1C[C@H]1S**

bond   length (Å)
O1=N2  1.221
N2-O3  1.223
N2-C4  1.463
C4-C5  1.497
C5-C6  1.496
C6-S7  1.776
C6-C4  1.505

angle     value (degrees)
O1-N2-O3  125.4
O1-N2-C4  116.7
O3-N2-C4  117.9
N2-C4-C5  117.3
N2-C4-C6  116.4
C5-C4-C6  59.8
C4-C5-C6  60.4
C5-C6-S7  117.3
C5-C6-C4  59.8
S7-C6-C4  118.9

**CN(CS)C(=O)CN**

bond   length (Å)
C1-N2  1.450
N2-C3  1.441
C3-S4  1.823
N2-C5  1.367
C5=O6  1.221
C5-C7  1.527
C7-N8  1.446

angle     value (degrees)
C1-N2-C3  116.4
C1-N2-C5  123.0
C3-N2-C5  116.4
N2-C3-S4  114.2
N2-C5-O6  121.3
N2-C5-C7  117.8
O6-C5-C7  120.9
C5-C7-N8  114.1

**N#Cn1nnnc1CC[C@@H]1SCCCO[C@@H]2c3cnccc3N[C@H]12**

bond     length (Å)
N1#C2    1.157
C2-N3    1.346
N3:N4    1.375
N4:N5    1.273
N5:N6    1.369
N6:C7    1.307
C7-C8    1.485
C8-C9    1.535
C9-C10   1.535
C10-S11  1.830
S11-C12  1.816
C12-C13  1.526
C13-C14  1.511
C14-O15  1.427
O15-C16  1.418
C16-C17  1.505
C17:C18  1.382
C18:N19  1.339
N19:C20  1.340
C20:C21  1.390
C21:C22  1.391
C22-N23  1.379
N23-C24  1.466
C7:N3    1.360
C24-C10  1.533
C24-C16  1.561
C22:C17  1.395

angle       value (degrees)
N1-C2-N3    177.4
C2-N3-N4    122.6
C2-N3-C7    128.8
N4-N3-C7    108.6
N3-N4-N5    105.5
N4-N5-N6    111.9
N5-N6-C7    106.7
N6-C7-C8    127.3
N6-C7-N3    107.4
C8-C7-N3    125.3
C7-C8-C9    113.8
C8-C9-C10   116.3
C9-C10-S11  109.7
C9-C10-C24  111.8

**O[C@@H](c1ccoc1)n1nnc(C(F)F)n1**

bond     length (Å)
O1-C2    1.391
C2-C3    1.490
C3:C4    1.437
C4:C5    1.353
C5:O6    1.360
O6:C7    1.353
C2-N8    1.473
N8:N9    1.318
N9:N10   1.312
N10:C11  1.346
C11-C12  1.490
C12-F13  1.354
C12-F14  1.353
C11:N15  1.326
C7:C3    1.356
N15:N8   1.319

angle      value (degrees)
O1-C2-C3   114.0
O1-C2-N8   109.4
C3-C2-N8   110.3
C2-C3-C4   128.3
C2-C3-C7   125.5
C4-C3-C7   106.1
C3-C4-C5   105.6
C4-C5-O6   110.9
C5-O6-C7   106.7
O6-C7-C3   110.7
C2-N8-N9   122.8
C2-N8-N15  122.7
N9-N8-N15  114.6
N8-N9-N10  105.9